**Isomers, calculated (gas phase, 298.15 K)**

**C13H17Cl2F2NO4S (±0.3 kcal/mol)**

isomer: ΔH relative to the lowest isomer listed (kcal/mol)
- COC(=O)[C@@H](O)[C@@](O)(Cl)Cc1nc(C(F)(F)C(C)(C)C)sc1Cl: 0.0
- COC(=O)[C@@H](O)[C@](O)(Cl)Cc1nc(C(F)(F)C(C)(C)C)sc1Cl: 0.5

**C9H20N2O (±0.5 kcal/mol)**

- CCCNC(=O)NCC(C)(C)C: 0.0
- CC(C)(C)[C@@H]1CN(CN)CCO1: 32.7
- CC(C)(C)N1CCO[C@@H](CN)C1: 36.0
- CC(C)(C)N1CCN(CO)CC1: 36.1
- CC(C)[C@@H]1CN(N(C)C)CCO1: 61.0
- CON1CCN(C(C)(C)C)CC1: 71.9

**C8H13N (±0.19 kcal/mol)**

- C=CC/C=C/C=N/CC: 0.0
- C=CC/C=C\C=N\CC: 1.9
- C=CC/C=C/C=N\CC: 3.7
- C=CC/C=C\C=N/CC: 5.7

**C12H14O5 (±0.7 kcal/mol)**

- CC(=O)O[C@@H](CCC(=O)O)Oc1ccccc1: 0.0
- COc1ccc(C[C@@H](OC(C)=O)C(=O)O)cc1: 7.6
- CC(=O)CCOC(=O)OCOc1ccccc1: 20.5
- COC(=O)CC(=O)OCc1ccc(OC)cc1: 20.9
- COC(=O)COC(=O)Cc1ccc(OC)cc1: 21.8
- COc1ccc(COC(=O)OC[C@@H]2CO2)cc1: 54.9

**C12H17N (±0.2 kcal/mol)**

- N[C@@H]1CCC[C@H](c2ccccc2)C1: 0.0
- N[C@@H]1CCC[C@@H](c2ccccc2)C1: 0.8

**C9H9N3 (±0.5 kcal/mol)**

- c1ccc(Cc2ncn[nH]2)cc1: 0.0
- Nc1ccc(-c2cc[nH]n2)cc1: 2.8
- c1ccc(Cn2cncn2)cc1: 7.0
- N#CC[C@@H]1N[C@@H]1c1ccncc1: 30.1